# Conformers (computed, isolated molecules, atoms numbered as in the SMILES, hydrogens last, machine-learned potential, ±0.1 kcal/mol)

## CC(=O)C[C@H](Br)CC[SiH3]

conformer: shape | relative energy (kcal/mol)
1: C1-C2-C4-C5 -174°; C2-C4-C5-Br6 -166°; C4-C5-C7-C8 -172°; C5-C7-C8-Si9 180° | 0.00
2: C1-C2-C4-C5 -173°; C2-C4-C5-Br6 -165°; C4-C5-C7-C8 -175°; C5-C7-C8-Si9 64° | 0.49
3: C1-C2-C4-C5 -169°; C2-C4-C5-Br6 -174°; C4-C5-C7-C8 52°; C5-C7-C8-Si9 173° | 0.59
4: C1-C2-C4-C5 129°; C2-C4-C5-Br6 -69°; C4-C5-C7-C8 55°; C5-C7-C8-Si9 176° | 0.82
5: C1-C2-C4-C5 -112°; C2-C4-C5-Br6 66°; C4-C5-C7-C8 -59°; C5-C7-C8-Si9 -175° | 1.29

## CC(=O)C[C@H](Br)CCc1ccc(C#N)cc1

1: C1-C2-C4-C5 -175°; C2-C4-C5-Br6 -167°; C4-C5-C7-C8 -175°; C5-C7-C8-C9 53°; C7-C8-C9-C10 -116° | 0.00
2: C1-C2-C4-C5 -169°; C2-C4-C5-Br6 -174°; C4-C5-C7-C8 57°; C5-C7-C8-C9 -76°; C7-C8-C9-C10 126° | 0.19
3: C1-C2-C4-C5 -175°; C2-C4-C5-Br6 -166°; C4-C5-C7-C8 -171°; C5-C7-C8-C9 179°; C7-C8-C9-C10 95° | 0.62
4: C1-C2-C4-C5 56°; C2-C4-C5-Br6 -174°; C4-C5-C7-C8 -173°; C5-C7-C8-C9 58°; C7-C8-C9-C10 -103° | 1.14
5: C1-C2-C4-C5 140°; C2-C4-C5-Br6 -68°; C4-C5-C7-C8 -175°; C5-C7-C8-C9 177°; C7-C8-C9-C10 90° | 1.32